# Calculated isomers (isolated molecules, 298.15 K)

## C6H6N2O3 (±2 kJ/mol)

{"isomer": "N#C[C@@H]1CC(=O)N(C(=O)O)C1", "enthalpy_above_the_lowest_of_these_kj_per_mol": 0}
{"isomer": "N#CN1C[C@@H](C(=O)O)CC1=O", "enthalpy_above_the_lowest_of_these_kj_per_mol": 69}
{"isomer": "COC(=O)[C@@H]1C(=O)N[C@H]1C#N", "enthalpy_above_the_lowest_of_these_kj_per_mol": 155}

## C9H18NOP (±0.9 kJ/mol)

{"isomer": "CO/C(CP(C)C)=N/CC1CC1", "enthalpy_above_the_lowest_of_these_kj_per_mol": 0}
{"isomer": "CO/C(CP(C)C)=N\\CC1CC1", "enthalpy_above_the_lowest_of_these_kj_per_mol": 16}

## C7H12O2S (±0.8 kJ/mol)

{"isomer": "C1C[C@@H]2OCSC[C@H]2CO1", "enthalpy_above_the_lowest_of_these_kj_per_mol": 0}
{"isomer": "C1C[C@@H]2OCSC[C@@H]2CO1", "enthalpy_above_the_lowest_of_these_kj_per_mol": 3}

## C12H13F3O (±1.1 kJ/mol)

{"isomer": "COc1ccc([C@@H]2CC[C@H]2C(F)(F)F)cc1", "enthalpy_above_the_lowest_of_these_kj_per_mol": 0}
{"isomer": "COc1ccc([C@@H]2CC[C@@H]2C(F)(F)F)cc1", "enthalpy_above_the_lowest_of_these_kj_per_mol": 11}

## C16H16N6O2 (±4 kJ/mol)

{"isomer": "CCOc1cc(CNc2cc(CO)nnn2)c(C#N)c(C)c1C#N", "enthalpy_above_the_lowest_of_these_kj_per_mol": 0}
{"isomer": "O=C(c1cccc2ncncc12)[C@@H](CC1CCC1)Oc1nnn[nH]1", "enthalpy_above_the_lowest_of_these_kj_per_mol": 24}
{"isomer": "Cc1c(/C=N/O)cncc1[C@@H](O)N(C)c1cccc2nncnc12", "enthalpy_above_the_lowest_of_these_kj_per_mol": 72}
{"isomer": "NNc1cc([N+](=O)[O-])cc2ncc(C#CN3CC[C@@H]4CC[C@@H]43)nc12", "enthalpy_above_the_lowest_of_these_kj_per_mol": 373}

## C9H8F3N (±2 kJ/mol)

{"isomer": "FC(F)(F)c1ccncc1C1CC1", "enthalpy_above_the_lowest_of_these_kj_per_mol": 0}
{"isomer": "FC(F)(F)c1ncccc1C1CC1", "enthalpy_above_the_lowest_of_these_kj_per_mol": 2}
{"isomer": "FC(F)(F)c1ccc(N2CC2)cc1", "enthalpy_above_the_lowest_of_these_kj_per_mol": 14}